Geometry and vibrations, computed (gas phase, Å, at the energy minimum):

**CNS(=O)(=O)c1cc(Oc2[nH]cnc2NN)cc(C(=O)OC)n1, C11H14N6O5S**

Harmonic vibrations (cm^-1): 16, 26, 31, 46, 62, 76, 92, 103, 110, 124, 145, 156, 163, 184, 202, 218, 227, 248, 276, 289, 296, 317, 331, 368, 376, 412, 452, 468, 487, 502, 504, 545, 559, 586, 621, 628, 655, 666, 689, 712, 736, 757, 793, 802, 820, 845, 876, 889, 908, 918, 952, 976, 987, 1010, 1035, 1101, 1102, 1120, 1151, 1153, 1160, 1178, 1178, 1187, 1206, 1222, 1252, 1274, 1300, 1319, 1341, 1345, 1389, 1393, 1446, 1451, 1462, 1471, 1477, 1485, 1489, 1496, 1507, 1508, 1526, 1535, 1619, 1633, 1668, 1693, 1809, 3041, 3068, 3129, 3152, 3166, 3184, 3239, 3242, 3265, 3456, 3543, 3554, 3556, 3671
Zero-point energy: 174.7 kcal/mol
Entropy at 298.15 K (vibrations below 60 cm^-1 counted as 60): 655.0 J/(mol K)
Rotational constants (GHz): 0.293, 0.182, 0.128

37
CNS(=O)(=O)c1cc(Oc2[nH]cnc2NN)cc(C(=O)OC)n1
O -0.9290 3.4370 1.6751
C -2.4497 -2.3301 -0.0635
N 1.2533 1.5205 0.3177
H 2.3013 -1.6733 0.5730
C -0.0331 1.2839 0.5224
O -0.1515 -2.3337 0.9410
H -4.1805 -0.9306 -1.0704
S -1.0951 2.7185 0.4582
O 3.9419 1.8245 -0.2219
N -2.0864 -3.3123 1.8657
H -2.2879 -2.1951 -2.0541
C 5.6681 -0.1263 0.0483
H -1.6705 -0.0558 0.8821
H 5.8302 0.2094 -0.9723
O -2.3761 2.2348 0.0458
C 1.6167 -0.8406 0.5717
C 0.2545 -1.0423 0.7586
H 0.2199 2.2846 -2.2183
H -1.6344 -3.6667 2.6888
C -0.5026 3.0919 -2.0892
H 6.1421 -1.0853 0.2194
N -3.6471 -2.8672 0.3612
C -0.6056 0.0430 0.7504
H -1.5013 2.7280 -2.3097
C -3.3941 -3.4481 1.5061
O 4.2705 -0.3405 0.2821
C 2.0620 0.4573 0.3547
C -1.4860 -2.5906 0.8694
H -0.2648 3.8997 -2.7748
H 6.0513 0.6230 0.7353
N -2.2880 -1.5863 -1.2487
N -3.3067 -0.6035 -1.4703
H -3.0349 0.2412 -0.9806
H -4.1036 -3.9797 2.1152
C 3.5128 0.7522 0.1036
H 0.3967 4.0230 -0.4409
N -0.4925 3.6356 -0.7309

**CC(=O)O[C@H]1CC[C@@H](CC(=O)O)C1, C9H14O4**

Harmonic vibrations (cm^-1): 15, 37, 43, 62, 85, 117, 122, 162, 231, 282, 317, 364, 410, 438, 474, 526, 591, 610, 638, 652, 662, 691, 829, 844, 888, 891, 906, 920, 968, 982, 1002, 1028, 1053, 1073, 1088, 1119, 1134, 1162, 1192, 1207, 1238, 1278, 1283, 1292, 1305, 1317, 1335, 1353, 1360, 1387, 1400, 1416, 1435, 1464, 1481, 1482, 1487, 1488, 1507, 1793, 1816, 3028, 3041, 3049, 3055, 3059, 3066, 3087, 3108, 3121, 3122, 3126, 3140, 3181, 3769
Zero-point energy: 142.5 kcal/mol
Entropy at 298.15 K (vibrations below 60 cm^-1 counted as 60): 489.5 J/(mol K)
Rotational constants (GHz): 1.850, 0.336, 0.317

27
CC(=O)O[C@H]1CC[C@@H](CC(=O)O)C1
H -1.8223 1.1925 -0.2088
C 0.0906 1.0604 0.8747
H 3.4628 3.7741 1.5275
C 0.7390 -0.2308 1.3749
H 1.2703 -0.0989 2.3145
C -0.9299 0.5714 -0.1674
C 1.9576 2.6848 1.3549
O -0.7777 -1.7986 -0.8022
H -0.4878 0.5807 -1.1650
H 0.0880 -2.5247 -3.1611
C -1.2599 -0.8839 0.2099
H -0.4392 1.5148 1.7151
H 0.5256 2.9112 -0.1608
O 2.9526 3.4058 0.7951
C -0.4556 -1.1740 1.4724
C -0.9278 -2.8212 -2.9077
H -2.3270 -1.0549 0.3234
H -0.1980 -2.2280 1.5480
H -1.5425 -2.8472 -3.7999
H -0.8791 -3.8090 -2.4546
H -1.0585 -0.9070 2.3422
O 1.8320 2.5778 2.5467
C 1.0586 2.0818 0.3115
O -2.4937 -1.1744 -2.1122
H 1.4451 -0.6020 0.6262
C -1.5075 -1.8425 -1.9298
H 1.6843 1.6418 -0.4675

**CC(=O)/C=C\C=C/C(N)=O, C7H9NO2**

Harmonic vibrations (cm^-1): 20, 32, 40, 99, 122, 134, 190, 264, 295, 323, 374, 464, 523, 554, 599, 663, 698, 775, 810, 824, 848, 874, 983, 1026, 1039, 1054, 1071, 1114, 1208, 1234, 1290, 1316, 1391, 1406, 1471, 1484, 1487, 1621, 1627, 1677, 1743, 1749, 3042, 3111, 3162, 3165, 3168, 3209, 3222, 3616, 3758
Zero-point energy: 94.3 kcal/mol
Entropy at 298.15 K (vibrations below 60 cm^-1 counted as 60): 443.1 J/(mol K)
Rotational constants (GHz): 4.639, 0.512, 0.462

19
CC(=O)/C=C\C=C/C(N)=O
H 2.9104 -2.4765 1.8459
C -1.5880 1.3402 -0.3164
H 0.0991 1.2560 0.9070
H 3.9146 -1.0552 2.2283
C 2.1115 -0.6091 1.1745
H 3.8456 -1.7122 0.5725
C 3.2765 -1.5159 1.4817
H -4.2324 1.3392 -2.3029
O -2.3474 -0.2310 -1.9717
N -3.5708 1.6245 -1.6051
C 1.1758 -1.1197 0.1404
C -0.4670 0.7494 0.1399
C 0.0515 -0.5287 -0.3150
H -0.5233 -1.0337 -1.0773
H -3.7084 2.4869 -1.1169
O 1.9732 0.4552 1.7485
C -2.5026 0.8151 -1.3646
H -1.8616 2.2946 0.1168
H 1.4431 -2.0790 -0.2855

**CC(=O)/C=C\C=C\C(N)=O, C7H9NO2**

Harmonic vibrations (cm^-1): 32, 41, 79, 126, 134, 146, 216, 278, 288, 344, 359, 466, 523, 540, 580, 592, 702, 708, 791, 855, 901, 929, 986, 999, 1033, 1046, 1087, 1138, 1210, 1236, 1297, 1315, 1392, 1394, 1453, 1475, 1484, 1622, 1629, 1677, 1744, 1751, 3043, 3112, 3150, 3168, 3178, 3184, 3219, 3609, 3744
Zero-point energy: 94.4 kcal/mol
Entropy at 298.15 K (vibrations below 60 cm^-1 counted as 60): 437.6 J/(mol K)
Rotational constants (GHz): 3.847, 0.517, 0.458

19
CC(=O)/C=C\C=C\C(N)=O
H 1.3045 -2.5360 0.4057
C 1.6828 -0.5565 1.2458
H -2.6682 3.4204 -1.0282
C -0.7058 0.0756 -0.6121
C 2.8866 -1.1222 1.9531
C -2.4566 1.5225 -1.6907
H 2.5855 -1.9592 2.5842
O 1.3511 0.6058 1.3917
N -2.1339 2.5812 -0.8979
C 0.9492 -1.5138 0.3803
H 3.3542 -0.3525 2.5578
O -3.2501 1.6145 -2.6112
H -0.2573 0.9061 -0.0883
H -1.6525 2.4528 -0.0288
H -0.5290 -2.0374 -0.9945
C -1.7718 0.2344 -1.4132
H -2.1938 -0.6029 -1.9543
H 3.5995 -1.5084 1.2238
C -0.0943 -1.2245 -0.4229

**C#Cc1cccc(OC(C)=O)c1C1CC1, C13H12O2**

Harmonic vibrations (cm^-1): 60, 66, 72, 90, 93, 123, 131, 153, 193, 253, 306, 327, 367, 404, 428, 461, 528, 551, 578, 584, 613, 626, 629, 652, 706, 750, 776, 808, 816, 829, 900, 927, 929, 942, 988, 991, 1043, 1060, 1069, 1072, 1082, 1103, 1129, 1179, 1203, 1206, 1237, 1254, 1257, 1274, 1307, 1393, 1408, 1474, 1481, 1487, 1492, 1500, 1520, 1616, 1648, 1822, 2164, 3065, 3142, 3143, 3152, 3161, 3183, 3195, 3207, 3217, 3231, 3247, 3464
Zero-point energy: 133.7 kcal/mol
Entropy at 298.15 K (vibrations below 60 cm^-1 counted as 60): 498.8 J/(mol K)
Rotational constants (GHz): 0.927, 0.531, 0.387

27
C#Cc1cccc(OC(C)=O)c1C1CC1
H 1.3004 0.7074 3.0265
H -0.3308 2.5638 3.3746
C -2.3381 1.7800 -0.6633
H -3.9669 2.2642 -2.1662
O 1.4836 -0.7811 0.9650
H 0.9797 -1.5046 -2.4283
C -1.3326 1.4904 0.3139
C -0.2614 0.3430 -2.4858
C -3.2057 2.0409 -1.4611
H 2.5006 -2.8459 -0.4375
H 1.7290 -0.0645 -1.5999
C -0.4288 -0.3410 -1.1598
C -0.3550 1.9782 2.4674
H 1.9009 -4.0099 0.7632
C 0.5568 0.9478 2.2808
H -1.1141 -1.1784 -1.1386
H 3.0568 -2.7286 1.2268
C 0.5126 0.2037 1.1134
C -0.4043 0.4568 0.0938
H -0.0876 1.4082 -2.4717
C -1.3022 2.2440 1.4914
C 1.0529 -2.0716 0.8941
C 0.8308 -0.5429 -1.9601
C 2.2047 -2.9821 0.6018
O -0.0899 -2.3995 1.0418
H -2.0283 3.0320 1.6264
H -0.8633 -0.0104 -3.3084

**O=S(=O)(NCCO)C1(O)CC1, C5H11NO4S**

Harmonic vibrations (cm^-1): 51, 91, 115, 147, 192, 199, 214, 269, 313, 353, 382, 430, 440, 468, 475, 488, 549, 581, 600, 666, 782, 792, 867, 899, 941, 954, 972, 1005, 1066, 1077, 1097, 1116, 1153, 1179, 1202, 1238, 1271, 1277, 1293, 1372, 1393, 1399, 1414, 1438, 1450, 1466, 1489, 1502, 1514, 3057, 3070, 3105, 3129, 3153, 3157, 3250, 3261, 3596, 3770, 3786
Zero-point energy: 111.5 kcal/mol
Entropy at 298.15 K (vibrations below 60 cm^-1 counted as 60): 438.3 J/(mol K)
Rotational constants (GHz): 1.310, 0.921, 0.751

22
O=S(=O)(NCCO)C1(O)CC1
H -3.0118 -0.2239 1.0050
H 1.8638 0.9028 -2.4335
H 1.8300 1.4226 1.0967
O 1.5427 0.5184 0.9285
H -1.2665 1.3739 1.3240
C -1.2326 -1.4259 1.1196
H 0.5832 -1.1585 -1.8074
H -0.4455 -1.7653 0.4454
S -0.3546 1.4030 -0.6823
O 0.0012 2.7474 -0.3513
C 1.3506 -0.8237 -1.1270
O -0.6833 -0.9688 2.3400
O -0.8396 1.0363 -1.9727
C 2.1225 0.4149 -1.5067
H 3.1542 0.4775 -1.1964
C -2.0834 -0.3507 0.4508
H 0.1307 -0.4982 2.1307
H -2.3361 -0.6297 -0.5711
C 1.1170 0.4533 -0.3984
H 1.8707 -1.5838 -0.5639
N -1.4472 0.9607 0.4214
H -1.8659 -2.2822 1.3485